Molecules in contact, calculated (gas phase, best geometry found, against the relaxed molecules far apart, ±0.1 kcal/mol):

| pair | interaction energy (kcal/mol) | closest contact |
| --- | --- | --- |
| C[Si](C)(C)CO with CNC | -8.2 | H···N 1.90 Å |